## Enthalpies of isomers (calculated, isolated molecules, 298.15 K, ±1.5 kJ/mol)

### C5H12BrNOS

{"isomer": "C[S@@](=O)CC[C@@H](Br)CN", "enthalpy_above_the_lowest_of_these_kj_per_mol": 0}
{"isomer": "CN(C)C[C@@H](Br)[S@](C)=O", "enthalpy_above_the_lowest_of_these_kj_per_mol": 68}

### C9H6F6N4O3

{"isomer": "O=C(COC(F)(F)F)Nc1ncc(/C=C\\OC(F)(F)F)nn1", "enthalpy_above_the_lowest_of_these_kj_per_mol": 0}
{"isomer": "O=C(COC(F)(F)F)Nc1ncc(/C=C/OC(F)(F)F)nn1", "enthalpy_above_the_lowest_of_these_kj_per_mol": 1}